## Bonds broken and formed, computed (isolated molecules, 298.15 K, bond dissociation enthalpies in kcal/mol, ±0.5 kcal/mol)

CP(C)C=CC=CS + N -> CP(C)C=CC=CN + S; broken C-S in CP(C)C=CC=CS 88.0, N-H in N 107.2; formed C-N in CP(C)C=CC=CN 104.2, S-H in S 90.9; ΔH 195.2 - 195.1 = 0.1 kcal/mol